Calculated geometry (gas phase, Å, at the energy minimum):

CO[C@@]12CCCCCN(/C=N/c3cnco3)[C@]1(C(C)=O)CCC2, C17H25N3O3:

48
CO[C@@]12CCCCCN(/C=N/c3cnco3)[C@]1(C(C)=O)CCC2 C17H25N3O3
C 0.964 3.092 0.596
O 0.899 1.810 0.007
C 1.251 0.730 0.854
C 0.324 0.684 2.086
C -1.187 0.739 1.820
C -1.979 -0.563 2.054
C -1.253 -1.879 1.789
C -0.826 -2.120 0.343
N -0.190 -0.985 -0.311
C -0.912 -0.234 -1.179
N -2.150 -0.475 -1.445
C -2.782 0.325 -2.357
C -4.065 0.341 -2.797
N -4.220 1.356 -3.738
C -3.052 1.890 -3.819
O -2.110 1.332 -3.018
C 1.170 -0.553 -0.020
C 1.955 -0.426 -1.350
C 1.601 -1.415 -2.440
O 2.872 0.347 -1.490
C 2.009 -1.557 0.790
C 3.193 -0.720 1.304
C 2.714 0.748 1.342
H 0.850 3.807 -0.213
H 1.926 3.261 1.084
H 0.162 3.249 1.321
H 0.595 -0.182 2.693
H 0.613 1.543 2.694
H -1.623 1.498 2.471
H -1.352 1.103 0.808
H -2.300 -0.588 3.098
H -2.888 -0.527 1.451
H -1.916 -2.702 2.065
H -0.395 -1.959 2.457
H -0.153 -2.978 0.292
H -1.703 -2.346 -0.258
H -0.363 0.598 -1.613
H -4.873 -0.302 -2.503
H -2.736 2.711 -4.437
H 0.803 -1.011 -3.062
H 2.481 -1.563 -3.060
H 1.248 -2.363 -2.038
H 1.424 -1.945 1.620
H 2.326 -2.411 0.190
H 4.040 -0.814 0.628
H 3.515 -1.075 2.281
H 2.781 1.168 2.345
H 3.308 1.358 0.668

Rotational constants (GHz): 0.410, 0.200, 0.185

CO[C@@]12CCCCCN(/C=N\c3cnco3)[C@@]1(C(C)=O)CCC2, C17H25N3O3:

48
CO[C@@]12CCCCCN(/C=N\c3cnco3)[C@@]1(C(C)=O)CCC2 C17H25N3O3
C 1.181 0.794 -2.799
O 1.064 0.301 -1.482
C 0.957 1.271 -0.435
C -0.047 2.392 -0.739
C -1.523 2.110 -0.999
C -2.282 1.600 0.230
C -2.474 0.086 0.245
C -1.307 -0.767 -0.232
N -0.127 -0.806 0.631
C 0.235 -1.983 1.221
N -0.065 -3.211 0.969
C -0.617 -3.648 -0.206
C -1.554 -4.586 -0.497
N -1.659 -4.720 -1.879
C -0.788 -3.894 -2.342
O -0.105 -3.194 -1.403
C 0.743 0.366 0.843
C 0.341 1.193 2.076
C -0.415 0.506 3.185
O 0.713 2.341 2.196
C 2.203 -0.090 1.129
C 3.078 1.127 0.863
C 2.339 1.930 -0.211
H 1.993 1.517 -2.907
H 1.401 -0.069 -3.421
H 0.255 1.256 -3.148
H 0.364 2.926 -1.600
H 0.020 3.092 0.093
H -1.961 3.058 -1.316
H -1.657 1.424 -1.838
H -1.773 1.943 1.131
H -3.271 2.059 0.268
H -2.805 -0.251 1.230
H -3.289 -0.155 -0.444
H -1.003 -0.488 -1.236
H -1.684 -1.782 -0.285
H 0.869 -1.855 2.089
H -2.149 -5.162 0.186
H -0.531 -3.704 -3.369
H -1.367 0.120 2.829
H 0.152 -0.345 3.562
H -0.570 1.221 3.986
H 2.423 -0.895 0.428
H 2.338 -0.471 2.141
H 3.183 1.723 1.767
H 4.075 0.824 0.550
H 2.877 1.927 -1.157
H 2.218 2.965 0.097

Rotational constants (GHz): 0.425, 0.207, 0.200

CO[C@@]12CCCCN[C@@H]1O[C@@H](O)C2, C9H17NO3:

30
CO[C@@]12CCCCN[C@@H]1O[C@@H](O)C2 C9H17NO3
C 2.390 -0.467 -1.379
O 1.314 -0.957 -0.603
C 0.591 0.019 0.172
C 0.129 1.197 -0.666
C -0.926 0.844 -1.719
C -2.350 0.937 -1.176
C -2.686 -0.075 -0.091
N -1.751 -0.028 1.032
C -0.552 -0.805 0.796
O -0.081 -1.268 2.048
C 1.252 -0.838 2.280
O 2.179 -1.835 1.973
C 1.392 0.403 1.413
H 3.041 0.198 -0.807
H 2.964 -1.335 -1.692
H 2.036 0.060 -2.266
H 1.005 1.647 -1.135
H -0.277 1.947 0.013
H -0.835 1.532 -2.561
H -0.733 -0.158 -2.115
H -2.503 1.941 -0.775
H -3.062 0.805 -1.994
H -3.682 0.140 0.295
H -2.717 -1.082 -0.534
H -2.181 -0.420 1.860
H -0.755 -1.668 0.149
H 1.350 -0.655 3.346
H 2.114 -1.978 1.021
H 0.906 1.247 1.901
H 2.430 0.653 1.212

Rotational constants (GHz): 1.264, 0.721, 0.534

CO[C@@]12CCCCN[C@H]1O[C@@H](O)C2, C9H17NO3:

30
CO[C@@]12CCCCN[C@H]1O[C@@H](O)C2 C9H17NO3
C 2.230 -0.791 -0.625
O 1.167 0.141 -0.620
C -0.132 -0.424 -0.443
C -0.246 -1.294 0.799
C 0.284 -0.691 2.117
C 0.414 0.834 2.224
C -0.782 1.656 1.754
N -0.743 1.890 0.314
C -1.144 0.734 -0.433
O -1.350 1.104 -1.783
C -0.829 0.104 -2.651
O 0.320 0.553 -3.299
C -0.582 -1.098 -1.741
H 3.127 -0.228 -0.870
H 2.363 -1.256 0.354
H 2.092 -1.573 -1.374
H 0.250 -2.250 0.619
H -1.306 -1.531 0.903
H 1.267 -1.113 2.332
H -0.367 -1.041 2.921
H 0.596 1.061 3.277
H 1.280 1.179 1.662
H -1.719 1.170 2.072
H -0.748 2.633 2.234
H -1.365 2.647 0.061
H -2.090 0.314 -0.044
H -1.561 -0.081 -3.433
H 0.944 0.776 -2.596
H -1.516 -1.635 -1.570
H 0.145 -1.786 -2.162

Rotational constants (GHz): 1.271, 0.740, 0.600

CO[C@@]12CCCCS[C@@]1(NC(=O)c1ccc(P(C)C)cc1)OCC2, C18H26NO3PS:

50
CO[C@@]12CCCCS[C@@]1(NC(=O)c1ccc(P(C)C)cc1)OCC2 C18H26NO3PS
C 5.004 -0.459 -1.803
O 4.385 -0.559 -0.531
C 3.018 -0.947 -0.479
C 2.747 -1.261 0.984
C 3.275 -0.238 1.988
C 2.828 1.215 1.826
C 3.503 1.966 0.679
S 2.777 1.855 -0.986
C 2.086 0.163 -1.076
N 0.763 0.277 -0.453
C -0.254 -0.622 -0.529
O -0.113 -1.778 -0.894
C -1.587 -0.113 -0.070
C -1.954 1.233 -0.101
C -3.210 1.624 0.342
C -4.136 0.686 0.812
P -5.744 1.314 1.413
C -6.685 -0.238 1.666
C -6.473 1.832 -0.197
C -3.760 -0.659 0.834
C -2.503 -1.054 0.392
O 1.960 -0.133 -2.438
C 2.242 -1.522 -2.705
C 2.726 -2.136 -1.397
H 4.468 0.221 -2.464
H 5.104 -1.436 -2.278
H 5.998 -0.062 -1.616
H 3.229 -2.217 1.196
H 1.677 -1.413 1.113
H 4.365 -0.260 1.972
H 2.971 -0.576 2.981
H 1.741 1.287 1.758
H 3.110 1.741 2.741
H 3.468 3.038 0.872
H 4.546 1.662 0.613
H 0.523 1.220 -0.204
H -1.283 1.986 -0.492
H -3.474 2.674 0.321
H -6.658 -0.893 0.794
H -6.307 -0.774 2.535
H -7.721 0.033 1.870
H -7.501 2.151 -0.030
H -6.458 1.022 -0.926
H -5.918 2.679 -0.595
H -4.446 -1.412 1.193
H -2.215 -2.095 0.394
H 1.327 -1.989 -3.058
H 2.996 -1.548 -3.491
H 1.940 -2.741 -0.959
H 3.622 -2.743 -1.516

Rotational constants (GHz): 0.496, 0.092, 0.088

CO[C@@]12CCCCS[C@]1(NC(=O)c1ccc(P(C)C)cc1)OCC2, C18H26NO3PS:

50
CO[C@@]12CCCCS[C@]1(NC(=O)c1ccc(P(C)C)cc1)OCC2 C18H26NO3PS
C -0.096 4.689 -2.496
O -0.197 3.607 -1.591
C 0.246 2.346 -2.069
C 1.709 2.443 -2.497
C 2.449 1.143 -2.846
C 3.261 0.556 -1.694
C 2.449 -0.026 -0.550
S 1.342 1.133 0.288
C -0.004 1.307 -0.923
N -1.208 1.712 -0.230
C -1.689 1.277 0.994
O -2.341 2.040 1.683
C -1.464 -0.130 1.437
C -1.610 -1.226 0.596
C -1.460 -2.515 1.102
C -1.152 -2.730 2.445
P -0.955 -4.458 3.019
C 0.648 -4.331 3.913
C -2.086 -4.457 4.469
C -1.023 -1.617 3.285
C -1.192 -0.334 2.792
O -0.151 0.096 -1.618
C -0.981 0.360 -2.753
C -0.657 1.790 -3.192
H -0.511 4.435 -3.474
H -0.676 5.500 -2.066
H 0.936 5.018 -2.619
H 1.719 3.085 -3.379
H 2.248 2.971 -1.709
H 3.148 1.367 -3.654
H 1.760 0.392 -3.236
H 3.901 -0.240 -2.084
H 3.924 1.332 -1.303
H 3.113 -0.365 0.246
H 1.852 -0.876 -0.872
H -1.408 2.696 -0.359
H -1.843 -1.081 -0.447
H -1.584 -3.367 0.447
H 0.653 -3.530 4.652
H 1.449 -4.158 3.197
H 0.842 -5.277 4.418
H -1.881 -3.639 5.159
H -1.976 -5.402 5.000
H -3.116 -4.379 4.124
H -0.795 -1.750 4.334
H -1.112 0.526 3.443
H -2.029 0.260 -2.468
H -0.739 -0.393 -3.499
H -0.151 1.811 -4.155
H -1.562 2.391 -3.262

Rotational constants (GHz): 0.430, 0.115, 0.104